A relaxed molecule: computed positions (nm); atoms in the order of the SMILES, hydrogens last

atom,x (nm),y (nm),z (nm)
C1,-0.1925,0.2201,-0.0904
C2,-0.0850,0.1930,-0.0173
C3,-0.0533,0.0556,0.0358
O4,-0.1596,-0.0312,0.0068
C5,-0.0344,0.0661,0.1833
N6,-0.0145,0.0730,0.2970
C7,0.0780,0.0045,-0.0262
C8,0.1236,-0.1247,0.0354
C9,0.1586,-0.2401,-0.0469
O10,0.0321,-0.2352,0.0201
H11,-0.2097,0.3202,-0.1274
H12,-0.2647,0.1434,-0.1135
H13,-0.0128,0.2698,0.0076
H14,-0.1256,-0.1216,0.0098
H15,0.1559,0.0798,-0.0140
H16,0.0586,-0.0085,-0.1327
H17,0.1653,-0.1184,0.1352
H18,0.2264,-0.3148,-0.0080
H19,0.1534,-0.2312,-0.1546

SMILES: C=C[C@](O)(C#N)C[C@@H]1CO1